## Calculated enthalpies of isomers of C8H10O3 (gas phase, 298.15 K, ±0.2 kcal/mol)

isomer,relative enthalpy (kcal/mol)
CC#CCC(=O)/C=C(\O)CO,0.0
CC#CCC(=O)/C=C(/O)CO,6.5